**Conformers, calculated (gas phase, atoms numbered as in the SMILES, hydrogens last, ±0.1 kcal/mol)**

**C=C(NO)[C@@H]1CCN[C@@H](C#N)[C@@H]1N(O)C/C=N\O**

| conformer | shape | energy above the lowest (kcal/mol) |
| --- | --- | --- |
| 1 | C1-C2-N3-O4 131°; C2-N3-O4-H22 86°; C1-C2-C5-C6 -105°; C9-C12-N13-O14 135°; C12-N13-O14-H31 82°; C2 on C5 equatorial; C10 on C9 axial; N13 on C12 axial | 0.00 |
| 2 | C1-C2-N3-O4 -12°; C2-N3-O4-H22 116°; C1-C2-C5-C6 15°; C9-C12-N13-O14 -61°; C12-N13-O14-H31 42°; C2 on C5 equatorial; C10 on C9 axial; N13 on C12 axial; hydrogen bond O14-H···N8 1.99 Å | 1.98 |
| 3 | C1-C2-N3-O4 -15°; C2-N3-O4-H22 125°; C1-C2-C5-C6 13°; C9-C12-N13-O14 -81°; C12-N13-O14-H31 64°; C2 on C5 equatorial; C10 on C9 axial; N13 on C12 axial; hydrogen bond O14-H···N8 2.08 Å | 4.06 |
| 4 | C1-C2-N3-O4 -129°; C2-N3-O4-H22 -137°; C1-C2-C5-C6 -152°; C9-C12-N13-O14 -47°; C12-N13-O14-H31 -106°; C2 on C5 equatorial; C10 on C9 axial; N13 on C12 axial; hydrogen bond O14-H···O4 1.98 Å | 5.03 |
| 5 | C1-C2-N3-O4 131°; C2-N3-O4-H22 127°; C1-C2-C5-C6 34°; C9-C12-N13-O14 -86°; C12-N13-O14-H31 75°; C2 on C5 equatorial; C10 on C9 axial; N13 on C12 axial; hydrogen bond O14-H···N8 2.27 Å | 5.54 |

**C=C(NO)[C@@H]1CCN[C@@H](C#N)[C@H]1N(O)C/C=N\O**

| conformer | shape | energy above the lowest (kcal/mol) |
| --- | --- | --- |
| 1 | C1-C2-N3-O4 -11°; C2-N3-O4-H22 119°; C1-C2-C5-C6 -97°; C9-C12-N13-O14 -52°; C12-N13-O14-H31 -120°; C2 on C5 equatorial; C10 on C9 axial; N13 on C12 equatorial | 0.00 |
| 2 | C1-C2-N3-O4 -119°; C2-N3-O4-H22 -124°; C1-C2-C5-C6 44°; C9-C12-N13-O14 70°; C12-N13-O14-H31 96°; C2 on C5 equatorial; C10 on C9 axial; N13 on C12 equatorial | 0.01 |
| 3 | C1-C2-N3-O4 19°; C2-N3-O4-H22 -119°; C1-C2-C5-C6 49°; C9-C12-N13-O14 95°; C12-N13-O14-H31 -94°; C2 on C5 equatorial; C10 on C9 axial; N13 on C12 equatorial; hydrogen bond N3-H···O14 2.11 Å | 0.03 |
| 4 | C1-C2-N3-O4 -10°; C2-N3-O4-H22 121°; C1-C2-C5-C6 -95°; C9-C12-N13-O14 -52°; C12-N13-O14-H31 -170°; C2 on C5 equatorial; C10 on C9 axial; N13 on C12 equatorial; hydrogen bond O14-H···O18 1.95 Å | 0.89 |
| 5 | C1-C2-N3-O4 129°; C2-N3-O4-H22 126°; C1-C2-C5-C6 58°; C9-C12-N13-O14 55°; C12-N13-O14-H31 96°; C2 on C5 equatorial; C10 on C9 axial; N13 on C12 equatorial; hydrogen bond O14-H···O4 1.95 Å | 2.33 |

**CC(C)(C)NC(=O)NCl**

| conformer | shape | energy above the lowest (kcal/mol) |
| --- | --- | --- |
| 1 | C1-C2-N5-C6 61°; C2-N5-C6-O7 3°; N5-C6-N8-Cl9 -29° | 0.00 |
| 2 | C1-C2-N5-C6 177°; C2-N5-C6-O7 9°; N5-C6-N8-Cl9 -167° | 3.47 |
| 3 | C1-C2-N5-C6 74°; C2-N5-C6-O7 146°; N5-C6-N8-Cl9 -168° | 6.59 |
| 4 | C1-C2-N5-C6 -166°; C2-N5-C6-O7 134°; N5-C6-N8-Cl9 -66° | 8.24 |

**FCCC=C=Cc1ccncc1**

| conformer | shape | energy above the lowest (kcal/mol) |
| --- | --- | --- |
| 1 | F1-C2-C3-C4 64°; C2-C3-C4-C5 -115°; C5-C6-C7-C8 -8° | 0.00 |
| 2 | F1-C2-C3-C4 62°; C2-C3-C4-C5 119°; C5-C6-C7-C8 177° | 0.14 |
| 3 | F1-C2-C3-C4 -62°; C2-C3-C4-C5 -120°; C5-C6-C7-C8 0° | 0.19 |
| 4 | F1-C2-C3-C4 179°; C2-C3-C4-C5 4°; C5-C6-C7-C8 -178° | 0.38 |
| 5 | F1-C2-C3-C4 -64°; C2-C3-C4-C5 117°; C5-C6-C7-C8 0° | 0.71 |

**C=C(CO/C=C/[S@@](C)=O)c1cccs1**

| conformer | shape | energy above the lowest (kcal/mol) |
| --- | --- | --- |
| 1 | C1-C2-C3-O4 115°; C2-C3-O4-C5 178°; C3-O4-C5-C6 0°; C5-C6-S7-C8 -115°; C1-C2-C10-C11 -177° | 0.00 |
| 2 | C1-C2-C3-O4 -9°; C2-C3-O4-C5 -80°; C3-O4-C5-C6 5°; C5-C6-S7-C8 -116°; C1-C2-C10-C11 -175° | 0.01 |
| 3 | C1-C2-C3-O4 -141°; C2-C3-O4-C5 65°; C3-O4-C5-C6 3°; C5-C6-S7-C8 125°; C1-C2-C10-C11 -160° | 0.02 |
| 4 | C1-C2-C3-O4 -3°; C2-C3-O4-C5 -180°; C3-O4-C5-C6 -1°; C5-C6-S7-C8 -116°; C1-C2-C10-C11 -32° | 0.72 |
| 5 | C1-C2-C3-O4 -118°; C2-C3-O4-C5 -176°; C3-O4-C5-C6 -1°; C5-C6-S7-C8 -116°; C1-C2-C10-C11 26° | 1.01 |

**C=C[C@@H](C#N)N/C=C/CF**

| conformer | shape | energy above the lowest (kcal/mol) |
| --- | --- | --- |
| 1 | C1-C2-C3-C4 -2°; C2-C3-N6-C7 168°; C3-N6-C7-C8 146°; C7-C8-C9-F10 -110° | 0.00 |
| 2 | C1-C2-C3-C4 -4°; C2-C3-N6-C7 173°; C3-N6-C7-C8 -11°; C7-C8-C9-F10 -1° | 0.11 |
| 3 | C1-C2-C3-C4 -141°; C2-C3-N6-C7 171°; C3-N6-C7-C8 -11°; C7-C8-C9-F10 109° | 0.16 |
| 4 | C1-C2-C3-C4 0°; C2-C3-N6-C7 -64°; C3-N6-C7-C8 -148°; C7-C8-C9-F10 109° | 0.36 |
| 5 | C1-C2-C3-C4 11°; C2-C3-N6-C7 -71°; C3-N6-C7-C8 12°; C7-C8-C9-F10 114° | 1.25 |